Conformers, calculated (isolated molecules, atoms numbered as in the SMILES, hydrogens last, ±0.4 kJ/mol)

NS(=O)(=O)[C@H]1CCC[C@@H]1CN[C@]12NCC[C@H]1CCc1ccccc12:

conformer: shape | energy above the lowest (kJ/mol)
1: H25-N1-S2-O3 -28°; N1-S2-C5-C6 -175°; C8-C9-C10-N11 -178°; C9-C10-N11-C12 157°; C10-N11-C12-N13 40° | 0.0
2: H25-N1-S2-O3 128°; N1-S2-C5-C6 -62°; C8-C9-C10-N11 69°; C9-C10-N11-C12 -159°; C10-N11-C12-N13 67° | 1.2
3: H25-N1-S2-O3 4°; N1-S2-C5-C6 63°; C8-C9-C10-N11 69°; C9-C10-N11-C12 66°; C10-N11-C12-N13 155° | 2.1
4: H25-N1-S2-O3 127°; N1-S2-C5-C6 -62°; C8-C9-C10-N11 68°; C9-C10-N11-C12 -160°; C10-N11-C12-N13 -58° | 3.5
5: H25-N1-S2-O3 131°; N1-S2-C5-C6 -62°; C8-C9-C10-N11 71°; C9-C10-N11-C12 174°; C10-N11-C12-N13 39° | 4.9

NS(=O)(=O)[C@H]1CCC[C@@H]1CN[C@]12NCC[C@@H]1CCc1ccccc12:

1: H25-N1-S2-O3 -29°; N1-S2-C5-C6 72°; C8-C9-C10-N11 -59°; C9-C10-N11-C12 -139°; C10-N11-C12-N13 -53° | 0.0
2: H25-N1-S2-O3 129°; N1-S2-C5-C6 65°; C8-C9-C10-N11 168°; C9-C10-N11-C12 151°; C10-N11-C12-N13 -65°; hydrogen bond N11-H···O3 2.15 Å | 0.7
3: H25-N1-S2-O3 1°; N1-S2-C5-C6 -61°; C8-C9-C10-N11 -167°; C9-C10-N11-C12 -178°; C10-N11-C12-N13 -63° | 0.7
4: H25-N1-S2-O3 -128°; N1-S2-C5-C6 58°; C8-C9-C10-N11 173°; C9-C10-N11-C12 -98°; C10-N11-C12-N13 -68°; hydrogen bond N11-H···O4 2.25 Å | 4.1
5: H25-N1-S2-O3 -149°; N1-S2-C5-C6 -167°; C8-C9-C10-N11 174°; C9-C10-N11-C12 -109°; C10-N11-C12-N13 -54° | 4.2

NS(=O)(=O)[C@H]1CCC[C@H]1CN[C@@H]1C[C@@H]2OCN[C@H]2CN1:

1: H21-N1-S2-O3 97°; N1-S2-C5-C6 -175°; C8-C9-C10-N11 -164°; C9-C10-N11-C12 -159°; C10-N11-C12-C13 -75°; N11 on C12 equatorial; O15 on C14 equatorial; N17 on C18 equatorial; hydrogen bond N1-H···N11 2.12 Å | 0.0
2: H21-N1-S2-O3 3°; N1-S2-C5-C6 64°; C8-C9-C10-N11 56°; C9-C10-N11-C12 -164°; C10-N11-C12-C13 -63°; N11 on C12 equatorial; O15 on C14 equatorial; N17 on C18 equatorial; hydrogen bond N11-H···O4 2.23 Å | 8.3
3: H21-N1-S2-O3 -30°; N1-S2-C5-C6 161°; C8-C9-C10-N11 -168°; C9-C10-N11-C12 -170°; C10-N11-C12-C13 -149°; N11 on C12 equatorial; O15 on C14 equatorial; N17 on C18 equatorial; hydrogen bond N1-H···N20 2.17 Å | 9.2
4: H21-N1-S2-O3 16°; N1-S2-C5-C6 -57°; C8-C9-C10-N11 -169°; C9-C10-N11-C12 -173°; C10-N11-C12-C13 -100°; N11 on C12 equatorial; O15 on C14 equatorial; N17 on C18 equatorial; hydrogen bond N1-H···N20 2.08 Å | 9.9
5: H21-N1-S2-O3 -137°; N1-S2-C5-C6 -173°; C8-C9-C10-N11 -66°; C9-C10-N11-C12 -164°; C10-N11-C12-C13 -159°; N11 on C12 equatorial; O15 on C14 equatorial; N17 on C18 equatorial | 14.6

NS(=O)(=O)[C@H]1CCC[C@@H]1CN[C@H]1C[C@H]2OCN[C@@H]2CN1:

1: H21-N1-S2-O3 -7°; N1-S2-C5-C6 63°; C8-C9-C10-N11 -168°; C9-C10-N11-C12 -156°; C10-N11-C12-C13 -62°; N11 on C12 equatorial; O15 on C14 equatorial; N17 on C18 equatorial; hydrogen bond N11-H···O4 2.25 Å | 0.0
2: H21-N1-S2-O3 -2°; N1-S2-C5-C6 179°; C8-C9-C10-N11 166°; C9-C10-N11-C12 160°; C10-N11-C12-C13 62°; N11 on C12 equatorial; O15 on C14 equatorial; N17 on C18 equatorial | 1.8
3: H21-N1-S2-O3 38°; N1-S2-C5-C6 160°; C8-C9-C10-N11 174°; C9-C10-N11-C12 -175°; C10-N11-C12-C13 83°; N11 on C12 equatorial; O15 on C14 equatorial; N17 on C18 equatorial; hydrogen bond N1-H···N11 2.02 Å | 3.2
4: H21-N1-S2-O3 -131°; N1-S2-C5-C6 -61°; C8-C9-C10-N11 69°; C9-C10-N11-C12 -171°; C10-N11-C12-C13 179°; N11 on C12 equatorial; O15 on C14 equatorial; N17 on C18 equatorial | 4.8
5: H21-N1-S2-O3 -125°; N1-S2-C5-C6 178°; C8-C9-C10-N11 -55°; C9-C10-N11-C12 165°; C10-N11-C12-C13 61°; N11 on C12 equatorial; O15 on C14 equatorial; N17 on C18 equatorial | 6.0

NS(=O)(=O)[C@H]1CCC[C@H]1CNc1cnon1:

1: H17-N1-S2-O3 -4°; N1-S2-C5-C6 65°; C8-C9-C10-N11 60°; C9-C10-N11-C12 -106°; C10-N11-C12-C13 -168°; hydrogen bond N11-H···O3 2.18 Å | 0.0
2: H17-N1-S2-O3 131°; N1-S2-C5-C6 170°; C8-C9-C10-N11 -176°; C9-C10-N11-C12 68°; C10-N11-C12-C13 -169° | 3.0
3: H17-N1-S2-O3 -121°; N1-S2-C5-C6 -178°; C8-C9-C10-N11 61°; C9-C10-N11-C12 -106°; C10-N11-C12-C13 -169°; hydrogen bond N11-H···O4 2.18 Å | 3.8
4: H17-N1-S2-O3 -2°; N1-S2-C5-C6 57°; C8-C9-C10-N11 -173°; C9-C10-N11-C12 141°; C10-N11-C12-C13 -39°; hydrogen bond N11-H···O4 2.10 Å | 6.5
5: H17-N1-S2-O3 126°; N1-S2-C5-C6 65°; C8-C9-C10-N11 -172°; C9-C10-N11-C12 -159°; C10-N11-C12-C13 48° | 8.8

NS(=O)(=O)[C@H]1CCC[C@@H]1Cl:

1: H11-N1-S2-O3 12°; N1-S2-C5-C6 178° | 0.0
2: H11-N1-S2-O3 -120°; N1-S2-C5-C6 -177° | 3.2
3: H11-N1-S2-O3 125°; N1-S2-C5-C6 -62° | 4.1
4: H11-N1-S2-O3 -132°; N1-S2-C5-C6 -55° | 8.0